Calculated heats of reaction (gas phase, 298.15 K, from a machine-learned potential, ±4 kJ/mol):

reaction	type	heat of reaction (kJ/mol)	Gibbs energy of reaction (kJ/mol)
C=CC(Cl)(OC)OCC=Cc1ccc(F)cc1 + hydrogen chloride (Cl) → C=CC(OC)OCC=Cc1ccc(F)cc1 + chlorine (ClCl)	reverse of the chlorination of a saturated carbon	137	134
C=CC(OC)OC(Cl)C=Cc1ccc(F)cc1 + hydrogen chloride (Cl) → C=CC(OC)OCC=Cc1ccc(F)cc1 + chlorine (ClCl)	reverse of the chlorination of a saturated carbon	139	136
C=CC(OC)OCC=Cc1ccc(F)cc1Cl + hydrogen chloride (Cl) → C=CC(OC)OCC=Cc1ccc(F)cc1 + chlorine (ClCl)	reverse of the chlorination of the aromatic ring	118	114
COC(OCC=Cc1ccc(F)cc1)C(Br)CBr → C=CC(OC)OCC=Cc1ccc(F)cc1 + bromine (BrBr)	reverse of the addition of bromine to the C=C bond	120	68
propene (C=CC) + COCOCC=Cc1ccc(F)cc1 → C=CC(OC)OCC=Cc1ccc(F)cc1 + methane (C)	reverse of the exchange of groups with methane	-21	-11
C=CC(OC)OCC=Cc1ccc(F)c(Cl)c1 + hydrogen chloride (Cl) → C=CC(OC)OCC=Cc1ccc(F)cc1 + chlorine (ClCl)	reverse of the chlorination of the aromatic ring	110	108
C=CC(OC)OCC(Br)C(Br)c1ccc(F)cc1 → C=CC(OC)OCC=Cc1ccc(F)cc1 + bromine (BrBr)	reverse of the addition of bromine to the C=C bond	115	62
C=CC(OC)OCC1CC=CCC1c1ccc(F)cc1 → C=CC(OC)OCC=Cc1ccc(F)cc1 + 1,3-butadiene (C=CC=C)	reverse of the Diels-Alder reaction with 1,3-butadiene	154	89